Calculated positions (Å), relaxed molecules. Atoms in the order of the SMILES, hydrogens last

Positions:
C1 -2.48 -1.67 2.10
S2 -1.53 -1.99 0.65
O3 -0.36 -2.73 1.04
O4 -2.42 -2.53 -0.34
C5 -1.00 -0.37 0.08
C6 -0.29 -0.56 -1.26
C7 0.20 0.79 -1.79
C8 1.10 1.52 -0.79
C9 2.45 0.84 -0.64
O10 3.10 0.88 -1.90
C11 0.39 1.66 0.56
C12 -0.11 0.32 1.11
H13 -1.84 -1.27 2.89
H14 -2.88 -2.64 2.40
H15 -3.29 -0.99 1.86
H16 -1.93 0.19 -0.07
H17 0.55 -1.24 -1.12
H18 -0.97 -1.02 -1.97
H19 0.73 0.64 -2.72
H20 -0.67 1.42 -2.00
H21 1.30 2.52 -1.18
H22 2.34 -0.19 -0.29
H23 3.04 1.39 0.11
H24 3.93 0.40 -1.83
H25 -0.47 2.33 0.43
H26 1.05 2.13 1.29
H27 0.73 -0.34 1.34
H28 -0.65 0.49 2.04

Bonds of each atom but hydrogen, with their lengths:
C1: S2 1.76, H13 1.09, H14 1.09, H15 1.08
S2: C1 1.76, O3 1.44, O4 1.44, C5 1.80
O3: S2 1.44
O4: S2 1.44
C5: S2 1.80, C6 1.53, C12 1.53, H16 1.10
C6: C5 1.53, C7 1.53, H17 1.09, H18 1.09
C7: C6 1.53, C8 1.53, H19 1.08, H20 1.09
C8: C7 1.53, C9 1.52, C11 1.53, H21 1.09
C9: C8 1.52, O10 1.42, H22 1.09, H23 1.10
O10: C9 1.42, H24 0.96
C11: C8 1.53, C12 1.53, H25 1.10, H26 1.09
C12: C5 1.53, C11 1.53, H27 1.09, H28 1.09

Double bonds: S2=O3, S2=O4

SMILES: CS(=O)(=O)[C@@H]1CC[C@H](CO)CC1

Positions:
C1 -0.26 -0.77 1.29
C2 0.14 -0.37 -0.13
C3 -0.52 -1.33 -1.13
C4 1.67 -0.50 -0.27
B5 -0.16 1.13 -0.50
C6 -0.56 2.22 0.54
Br7 -2.45 1.85 0.04
H8 0.26 -0.16 2.04
H9 0.01 -1.81 1.48
H10 -1.33 -0.67 1.45
H11 -0.23 -1.08 -2.15
H12 -0.22 -2.36 -0.93
H13 -1.61 -1.27 -1.07
H14 1.97 -1.53 -0.08
H15 2.00 -0.24 -1.28
H16 2.20 0.14 0.44
H17 -0.02 1.48 -1.64
H18 -0.49 2.01 1.60
H19 -0.40 3.26 0.31

Bonds of each atom but hydrogen, with their lengths:
C1: C2 1.53, H8 1.10, H9 1.09, H10 1.09
C2: C1 1.53, C3 1.54, C4 1.54, B5 1.57
C3: C2 1.54, H11 1.09, H12 1.09, H13 1.09
C4: C2 1.54, H14 1.09, H15 1.09, H16 1.09
B5: C2 1.57, C6 1.56, H17 1.20
C6: B5 1.56, Br7 1.99, H18 1.08, H19 1.08
Br7: C6 1.99

SMILES: CC(C)(C)BCBr

Positions:
O1 -1.95 2.98 -0.66
C2 -1.50 1.65 -0.61
C3 -0.14 1.52 0.05
Cl4 1.05 2.47 -0.92
C5 0.29 0.09 0.19
C6 0.33 -0.50 1.45
C7 0.67 -1.84 1.60
C8 0.96 -2.57 0.47
F9 1.29 -3.86 0.60
C10 0.94 -2.02 -0.80
C11 0.60 -0.68 -0.93
H12 -1.30 3.49 -1.15
H13 -1.46 1.20 -1.61
H14 -2.22 1.10 -0.01
H15 -0.16 2.01 1.02
H16 0.10 0.10 2.32
H17 0.71 -2.31 2.57
H18 1.18 -2.63 -1.66
H19 0.59 -0.23 -1.92

Bonds of each atom but hydrogen, with their lengths:
O1: C2 1.40, H12 0.96
C2: O1 1.40, C3 1.52, H13 1.10, H14 1.09
C3: C2 1.52, Cl4 1.81, C5 1.50, H15 1.09
Cl4: C3 1.81
C5: C3 1.50, C6 1.39, C11 1.39
C6: C5 1.39, C7 1.39, H16 1.08
C7: C6 1.39, C8 1.38, H17 1.08
C8: C7 1.38, F9 1.34, C10 1.38
F9: C8 1.34
C10: C8 1.38, C11 1.39, H18 1.08
C11: C5 1.39, C10 1.39, H19 1.09

Aromatic bonds: C5:C6, C5:C11, C6:C7, C7:C8, C8:C10, C10:C11

SMILES: OC[C@H](Cl)c1ccc(F)cc1